## Bond dissociation enthalpy by substituent (calculated, gas phase, 298.15 K, ±2 kJ/mol)

| substituent | molecule | product | bond dissociation enthalpy (kJ/mol) |
| --- | --- | --- | --- |
| phenyl | c1ccc(-c2ccc(C3CC3)nn2)cc1 | [c]1cc(C2CC2)nnc1-c1ccccc1 + [H] | 459 |
| tert-butyl | CC(C)(C)c1ccc(C2CC2)nn1 | CC(C)(C)c1[c]cc(C2CC2)nn1 + [H] | 459 |
| vinyl | C=Cc1ccc(C2CC2)nn1 | C=Cc1[c]cc(C2CC2)nn1 + [H] | 461 |
| methyl | Cc1ccc(C2CC2)nn1 | Cc1[c]cc(C2CC2)nn1 + [H] | 462 |
| amino | Nc1ccc(C2CC2)nn1 | Nc1[c]cc(C2CC2)nn1 + [H] | 462 |
| H | c1cnnc(C2CC2)c1 | [c]1cnnc(C2CC2)c1 + [H] | 465 |
| hydroxymethyl | OCc1ccc(C2CC2)nn1 | OCc1[c]cc(C2CC2)nn1 + [H] | 466 |
| bromo | Brc1ccc(C2CC2)nn1 | Brc1[c]cc(C2CC2)nn1 + [H] | 470 |
| acetoxy | CC(=O)Oc1ccc(C2CC2)nn1 | CC(=O)Oc1[c]cc(C2CC2)nn1 + [H] | 470 |
| chloro | Clc1ccc(C2CC2)nn1 | Clc1[c]cc(C2CC2)nn1 + [H] | 471 |
| methoxy | COc1ccc(C2CC2)nn1 | COc1[c]cc(C2CC2)nn1 + [H] | 471 |
| trifluoromethyl | FC(F)(F)c1ccc(C2CC2)nn1 | FC(F)(F)c1[c]cc(C2CC2)nn1 + [H] | 471 |
| acetamido | CC(=O)Nc1ccc(C2CC2)nn1 | CC(=O)Nc1[c]cc(C2CC2)nn1 + [H] | 472 |
| fluoro | Fc1ccc(C2CC2)nn1 | Fc1[c]cc(C2CC2)nn1 + [H] | 473 |
| formyl | O=Cc1ccc(C2CC2)nn1 | O=Cc1[c]cc(C2CC2)nn1 + [H] | 475 |
| acetyl | CC(=O)c1ccc(C2CC2)nn1 | CC(=O)c1[c]cc(C2CC2)nn1 + [H] | 475 |
| nitro | O=[N+]([O-])c1ccc(C2CC2)nn1 | O=[N+]([O-])c1[c]cc(C2CC2)nn1 + [H] | 476 |
| methylsulfonyl | CS(=O)(=O)c1ccc(C2CC2)nn1 | CS(=O)(=O)c1[c]cc(C2CC2)nn1 + [H] | 478 |
| carbamoyl | NC(=O)c1ccc(C2CC2)nn1 | NC(=O)c1[c]cc(C2CC2)nn1 + [H] | 478 |
| carboxy | O=C(O)c1ccc(C2CC2)nn1 | O=C(O)c1[c]cc(C2CC2)nn1 + [H] | 479 |

| substituent | molecule | product | bond dissociation enthalpy (kJ/mol) |
| --- | --- | --- | --- |
| cyclopropyl | C=CSC(C=C)C1CC1 | [CH]=CSC(C=C)C1CC1 + [H] | 463 |
| 4-aminophenyl | C=CSC(C=C)c1ccc(N)cc1 | [CH]=CSC(C=C)c1ccc(N)cc1 + [H] | 464 |
| acetamido | C=CSC(C=C)NC(C)=O | [CH]=CSC(C=C)NC(C)=O + [H] | 464 |
| 4-methoxyphenyl | C=CSC(C=C)c1ccc(OC)cc1 | [CH]=CSC(C=C)c1ccc(OC)cc1 + [H] | 464 |
| 4-fluorophenyl | C=CSC(C=C)c1ccc(F)cc1 | [CH]=CSC(C=C)c1ccc(F)cc1 + [H] | 464 |
| 2-thienyl | C=CSC(C=C)c1cccs1 | [CH]=CSC(C=C)c1cccs1 + [H] | 464 |
| 2-hydroxyethyl | C=CSC(C=C)CCO | [CH]=CSC(C=C)CCO + [H] | 464 |
| dihydroxyboryl | C=CSC(C=C)B(O)O | [CH]=CSC(C=C)B(O)O + [H] | 464 |
| 4-nitrophenyl | C=CSC(C=C)c1ccc([N+](=O)[O-])cc1 | [CH]=CSC(C=C)c1ccc([N+](=O)[O-])cc1 + [H] | 464 |
| benzyl | C=CSC(C=C)Cc1ccccc1 | [CH]=CSC(C=C)Cc1ccccc1 + [H] | 464 |
| cyanomethyl | C=CSC(C=C)CC#N | [CH]=CSC(C=C)CC#N + [H] | 464 |
| chloromethyl | C=CSC(C=C)CCl | [CH]=CSC(C=C)CCl + [H] | 464 |
| dimethylamino | C=CSC(C=C)N(C)C | [CH]=CSC(C=C)N(C)C + [H] | 465 |
| phenoxy | C=CSC(C=C)Oc1ccccc1 | [CH]=CSC(C=C)Oc1ccccc1 + [H] | 465 |
| isopropenyl | C=CSC(C=C)C(=C)C | [CH]=CSC(C=C)C(=C)C + [H] | 465 |
| trifluoromethyl | C=CSC(C=C)C(F)(F)F | [CH]=CSC(C=C)C(F)(F)F + [H] | 465 |
| methylthio | C=CSC(C=C)SC | [CH]=CSC(C=C)SC + [H] | 465 |
| fluoro | C=CSC(F)C=C | [CH]=CSC(F)C=C + [H] | 465 |
| propargyl | C#CCC(C=C)SC=C | [CH]=CSC(C=C)CC#C + [H] | 466 |
| nitro | C=CSC(C=C)[N+](=O)[O-] | [CH]=CSC(C=C)[N+](=O)[O-] + [H] | 469 |